**Calculated enthalpies of isomers (isolated molecules, 298.15 K)**

C6H13N3O4S2 (±0.7 kcal/mol)

isomer: enthalpy above the lowest of these (kcal/mol)
N[C@@H]1[C@@H](/C=N\O)[C@H](S(N)(=O)=O)SC[C@@H]1O: 0.0
CN(C)[C@@H]1S[C@@](C=O)(S(N)(=O)=O)[C@H]1NO: 26.4

C12H11NO (±0.2 kcal/mol)

C/C(=C/c1ccco1)c1ccncc1: 0.8
C/C(=C\c1ccco1)c1ccncc1: 0.0

C13H21N3 (±0.7 kcal/mol)

c1cc(CC[C@@]23CCCN[C@@H]2CCC3)n[nH]1: 4.6
CN(C)c1cccc(CC2CNCNC2)c1: 10.9
C=Cc1cncn1CN1CCCCC[C@@H]1C: 17.3
N[C@@H]1CCCCCC[C@@H]1Cc1ncccn1: 0.0

C9H13F2N3O3 (±0.3 kcal/mol)

CC(=O)N[C@@H]1CN[C@H](C=O)[C@@H]1C(F)(F)C(N)=O: 1.9
CC(=O)N[C@@H]1CN[C@H](C=O)[C@H]1C(F)(F)C(N)=O: 0.0
CC(=O)N[C@@H]1CN[C@@H](C=O)[C@@H]1C(F)(F)C(N)=O: 3.0
CC(=O)N[C@@H]1CN[C@@H](C=O)[C@H]1C(F)(F)C(N)=O: 4.0

C9H15NO (±0.2 kcal/mol)

C1CO[C@@H]2C[C@H]3CNC[C@]32C1: 0.0
C1CO[C@@H]2C[C@@H]3CNC[C@@]32C1: 9.8
C1CO[C@@H]2C[C@H]3CNC[C@@]32C1: 68.3
C1CO[C@@H]2C[C@@H]3CNC[C@]32C1: 25.0

C11H11N7O2 (±0.9 kcal/mol)

Nc1nn(C#Cc2cncnc2CCO)nc1/C=N/O: 115.0
CNc1nc(Cc2ccc([N+](=O)[O-])c3n[nH]nc23)c[nH]1: 94.3
NC(=O)c1c(N)cccc1NC(=O)Nc1cncnn1: 0.0
NNc1ccc(/C(=N/c2nnccc2O)C(N)=O)cn1: 47.0